Geometry and vibrations, calculated (gas phase, Å, at the energy minimum)

CP(C)[C@@]1(CCc2cc[nH]c2)CCc2[nH]ncc2[C@H](C(N)=O)NC1, C17H26N5OP

50
CP(C)[C@@]1(CCc2cc[nH]c2)CCc2[nH]ncc2[C@H](C(N)=O)NC1 C17H26N5OP
H -1.5685 -1.7208 3.7385
H -4.3203 0.2992 1.5741
N 3.2159 0.2497 -1.8858
C 2.2462 0.1416 -2.8313
H -1.4003 -2.7747 -0.3505
H -1.7910 3.4630 0.5522
H 1.2254 -1.7920 0.7884
H 3.0208 -0.1036 -0.9654
H -3.4016 0.6337 0.1157
H -0.3087 4.8871 -1.2140
H -0.1835 -3.9309 0.0973
C 1.2155 -2.4874 -3.5900
C 0.8798 -0.2890 -2.2971
H -3.2397 -1.1773 3.7546
C 0.0039 4.1776 -0.4696
C 0.2594 0.2201 2.0020
H 2.4208 2.5805 1.0075
H -1.1943 1.7532 2.5214
H 2.0823 4.2573 -0.8198
H 0.3922 1.9792 3.1938
C -3.3162 0.4840 1.1908
H 0.3203 -4.8681 -1.9181
H 0.1496 0.1704 -2.9757
O 2.4340 0.3625 -4.0118
C 1.4527 2.9481 0.7142
C -2.2461 -0.9522 3.3675
C -0.7197 3.4413 0.4377
C -0.3212 -2.8962 -0.2259
H 0.2916 -0.3188 2.9519
C -0.6214 0.0066 -0.3801
N 0.7300 0.1592 -0.9227
C -0.5697 -0.6203 1.0149
N 0.5383 -3.9463 -2.2486
H 4.1645 0.3256 -2.2048
N 1.0596 -3.7973 -3.4749
H -1.2059 -0.6364 -1.0442
C 0.7964 -1.7904 -2.4300
C 0.1573 -1.9818 0.9059
C 0.1946 2.6508 1.1910
H -1.1295 0.9702 -0.3511
H 0.0338 -2.5126 1.8540
H 1.6339 -2.0642 -4.4876
P -2.3296 -1.0322 1.5334
H 1.2873 0.2218 1.6260
H -1.9299 0.0165 3.7535
C -0.1348 1.6768 2.2857
H -2.9350 1.3953 1.6469
C 0.3508 -2.7853 -1.5661
H 0.9868 1.1370 -0.8604
N 1.3232 3.8692 -0.2932

Vibrational wavenumbers, cm⁻¹: 16, 27, 43, 62, 63, 71, 79, 111, 124, 142, 147, 174, 188, 202, 206, 219, 235, 250, 267, 274, 277, 301, 314, 334, 353, 363, 370, 388, 419, 451, 489, 493, 510, 523, 540, 578, 609, 623, 625, 642, 658, 661, 675, 691, 692, 712, 719, 728, 783, 803, 815, 822, 852, 861, 870, 883, 900, 904, 909, 917, 926, 937, 955, 962, 966, 977, 1022, 1036, 1078, 1085, 1088, 1095, 1114, 1144, 1145, 1159, 1161, 1172, 1189, 1201, 1227, 1244, 1248, 1277, 1287, 1294, 1300, 1309, 1318, 1329, 1331, 1336, 1369, 1374, 1380, 1382, 1390, 1400, 1413, 1426, 1454, 1465, 1466, 1473, 1478, 1479, 1481, 1484, 1491, 1497, 1501, 1512, 1514, 1524, 1601, 1605, 1618, 1769, 2980, 3016, 3020, 3027, 3032, 3032, 3034, 3039, 3060, 3061, 3078, 3092, 3108, 3119, 3120, 3122, 3139, 3237, 3255, 3255, 3274, 3509, 3579, 3672, 3688, 3721
Zero-point energy: 11.573 eV
Entropy at 298.15 K (vibrations below 60 cm^-1 counted as 60): 676.0 J/(mol K)
Rotational constants (GHz): 0.277, 0.201, 0.133

CP(C)[C@@]1(CN)CCCC[C@H]1S(=O)(=O)c1nc[nH]n1, C11H21N4O2PS

40
CP(C)[C@@]1(CN)CCCC[C@H]1S(=O)(=O)c1nc[nH]n1 C11H21N4O2PS
C -0.0909 -1.5455 -2.9076
P 0.3112 -2.0237 -1.1779
C -1.0084 -1.4854 1.2312
C -0.6677 -0.8008 -0.1126
C 0.2003 -1.8902 2.0649
H -1.1540 -1.6050 -3.1381
C 1.4509 0.0507 1.0890
O -0.5059 1.9199 -1.7689
H 1.9632 -0.9644 2.9131
C 2.5481 4.3126 0.6791
H -2.4151 1.5876 -0.4038
H 0.7993 -2.6318 1.5303
H -0.4268 -4.1962 -1.8627
H -0.1375 -2.3586 2.9909
C 0.2002 0.4257 0.2898
H -3.6594 0.6057 -0.0523
H 0.5033 0.0089 3.0188
H -1.8527 -0.0806 -1.7894
H -0.4498 1.0739 0.8892
H -1.8251 -3.2982 -1.2615
C 1.2745 2.9272 -0.2097
H -2.6554 -1.2480 -0.7472
N -2.6559 0.6961 0.0113
H -1.6433 -2.3496 1.0318
H -0.6604 -4.0195 -0.1283
H 2.0280 0.9456 1.3236
C -0.7703 -3.5131 -1.0853
N 2.5857 3.1454 0.0728
H 3.3897 4.8604 1.0650
H 0.2792 -0.5478 -3.1295
O 1.7727 0.9318 -1.7825
H 0.4422 -2.2464 -3.5509
H 2.0846 -0.5861 0.4717
N 0.4376 3.8709 0.1868
S 0.6692 1.4913 -1.0665
H 0.9196 5.6065 1.1446
N 1.2781 4.7521 0.7567
H -1.6183 -0.7743 1.7962
C -2.0030 -0.3730 -0.7536
C 1.0621 -0.6740 2.3717

Vibrational wavenumbers, cm⁻¹: 19, 34, 61, 79, 96, 134, 143, 167, 170, 181, 206, 211, 234, 243, 254, 256, 269, 279, 287, 302, 322, 351, 372, 390, 409, 437, 458, 487, 515, 560, 588, 622, 668, 684, 696, 721, 745, 785, 813, 835, 847, 873, 874, 879, 898, 910, 916, 927, 969, 976, 979, 996, 1002, 1058, 1060, 1090, 1107, 1109, 1127, 1153, 1164, 1171, 1186, 1210, 1256, 1279, 1285, 1288, 1316, 1316, 1328, 1332, 1332, 1365, 1375, 1377, 1384, 1393, 1398, 1407, 1412, 1469, 1472, 1474, 1481, 1483, 1490, 1492, 1502, 1506, 1514, 1525, 1661, 3018, 3024, 3028, 3028, 3032, 3036, 3050, 3059, 3076, 3081, 3086, 3109, 3110, 3111, 3121, 3129, 3154, 3272, 3508, 3598, 3663
Zero-point energy: 9.099 eV
Entropy at 298.15 K (vibrations below 60 cm^-1 counted as 60): 595.2 J/(mol K)
Rotational constants (GHz): 0.566, 0.238, 0.222

CP(C)[C@@]1(CNc2cc(NC(=O)O)cnn2)CN[C@H](F)CCO1, C13H21FN5O3P

44
CP(C)[C@@]1(CNc2cc(NC(=O)O)cnn2)CN[C@H](F)CCO1 C13H21FN5O3P
C 0.4080 1.4020 -0.9250
H 1.3261 1.3472 1.0258
C -1.9471 0.8477 -3.1684
C 3.1570 0.6734 -0.7039
O 0.1721 -0.0045 -0.9490
H -0.3275 3.2611 -1.6159
H 1.6966 -0.3190 -2.9558
C -0.0992 -0.5686 2.1122
C -1.2970 -1.2561 4.0539
C 0.4996 1.8657 0.5399
H 0.7329 2.9320 0.5585
O 1.1730 -4.7455 3.4177
C 0.2930 -3.8017 3.8249
C -1.1660 -0.4680 -1.1204
H 1.3489 1.1090 -3.9550
C -0.3300 -1.5297 3.0741
H -1.2007 2.6623 -3.5332
C -0.6817 2.2303 -1.6073
H 2.7063 -0.3087 -0.5559
O -0.4482 -3.9371 4.7628
N 0.4003 -2.7152 3.0061
H -1.5335 -1.9617 4.8306
P 2.0769 1.7590 -1.7261
H 3.3867 1.1260 0.2585
H 1.0788 -2.7916 2.2679
H -2.1563 0.7585 -4.2331
H 1.0591 -5.4859 4.0229
H 0.5901 -0.7304 1.2950
N -1.7518 0.8261 3.1621
H -2.4554 -1.1430 -2.6857
H -1.5884 2.2065 -0.9979
H 4.0972 0.5492 -1.2411
H -1.1556 -1.4865 -0.7342
F -3.1764 1.2357 -2.5788
H 3.0293 0.6500 -3.6262
N -0.7166 1.6388 1.2978
H -1.2280 2.4526 1.5982
N -0.9599 1.8469 -2.9898
N -1.9741 -0.1140 4.0674
C 2.0209 0.6890 -3.2133
C -0.8396 0.6134 2.2043
H -1.8656 0.1079 -0.5143
C -1.5829 -0.4969 -2.5810
H -0.7711 -0.9263 -3.1693

Vibrational wavenumbers, cm⁻¹: 19, 30, 35, 45, 48, 78, 83, 97, 125, 149, 171, 179, 197, 207, 217, 231, 239, 244, 252, 270, 289, 328, 349, 363, 368, 376, 390, 408, 449, 464, 505, 507, 512, 548, 570, 596, 606, 625, 656, 685, 697, 699, 706, 725, 759, 763, 780, 808, 827, 840, 852, 868, 876, 891, 909, 917, 921, 950, 976, 982, 998, 1024, 1040, 1063, 1074, 1087, 1099, 1118, 1163, 1170, 1174, 1190, 1210, 1225, 1242, 1263, 1303, 1305, 1319, 1321, 1334, 1342, 1351, 1360, 1375, 1391, 1402, 1410, 1415, 1444, 1458, 1463, 1472, 1477, 1481, 1491, 1497, 1499, 1513, 1524, 1528, 1570, 1625, 1649, 1830, 3030, 3037, 3038, 3045, 3054, 3061, 3094, 3095, 3100, 3106, 3113, 3117, 3120, 3131, 3162, 3191, 3263, 3567, 3607, 3631, 3816
Zero-point energy: 9.728 eV
Entropy at 298.15 K (vibrations below 60 cm^-1 counted as 60): 663.3 J/(mol K)
Rotational constants (GHz): 0.358, 0.131, 0.120

CP(C)[C@@]1(CO)CC[C@@](/C=N\O)([Si](C)(C)C)CN1, C12H27N2O2PSi

45
CP(C)[C@@]1(CO)CC[C@@](/C=N\O)([Si](C)(C)C)CN1 C12H27N2O2PSi
H -4.7037 1.9027 0.4474
H -1.8422 0.0251 -2.7661
H -1.1510 2.4527 0.0771
H -4.3535 2.0108 2.1689
C 0.9173 -0.2998 -0.4722
H -1.0448 -0.0109 2.6670
C -0.2474 -1.2551 -0.2030
H 2.1218 0.1932 2.6094
C -3.9011 1.9179 1.1814
H 1.4124 -1.4243 2.5708
C -1.7908 0.7672 2.5193
H 4.8267 -0.0406 0.4399
O -2.4172 0.8030 -2.8204
H 4.1167 0.1870 -1.1571
C 3.9137 0.2419 -0.0870
P -2.9496 0.3420 1.1528
Si 2.5147 -0.8983 0.3956
H -2.3904 0.8272 3.4285
H -1.2924 1.7261 2.3721
H -3.8717 0.2845 -1.4425
C -0.8252 1.5545 -0.4537
C 2.9222 -2.6483 -0.0980
C 2.2669 -0.8261 2.2502
H 3.0489 -2.7361 -1.1759
H 3.8474 -2.9634 0.3883
N -1.4486 -0.7812 -0.8839
H 1.5177 0.9148 -2.2178
H -2.1865 -1.4689 -0.7734
C -2.9801 0.9200 -1.5353
C 1.2269 -0.0913 -1.9287
H 0.9693 -2.6354 -3.4624
H -0.0376 -2.2545 -0.5689
H -0.6694 1.8459 -1.4955
N 1.2695 -0.8825 -2.9310
O 0.9284 -2.2084 -2.6042
C -1.9624 0.5265 -0.4459
H -3.2882 1.9570 -1.4086
H 1.2712 1.8149 -0.0726
H 0.4324 0.9603 1.2042
H 2.1351 -3.3417 0.2008
H 3.1511 -1.2276 2.7493
H -0.3871 -1.3156 0.8866
H -3.2698 2.7913 1.0074
H 3.6975 1.2813 0.1643
C 0.5026 1.0622 0.1224

Vibrational wavenumbers, cm⁻¹: 16, 41, 61, 70, 82, 119, 129, 148, 160, 161, 168, 169, 173, 188, 198, 203, 231, 232, 245, 248, 260, 274, 288, 290, 302, 326, 355, 386, 391, 401, 407, 430, 488, 527, 566, 611, 636, 648, 680, 682, 695, 697, 702, 719, 761, 770, 790, 807, 830, 857, 860, 863, 865, 870, 882, 908, 912, 926, 952, 965, 972, 994, 1018, 1046, 1089, 1101, 1132, 1162, 1171, 1192, 1246, 1263, 1286, 1289, 1296, 1299, 1315, 1327, 1330, 1353, 1355, 1371, 1378, 1387, 1399, 1448, 1455, 1458, 1461, 1468, 1469, 1469, 1472, 1477, 1478, 1482, 1489, 1496, 1500, 1514, 1520, 1698, 2956, 2968, 3025, 3025, 3026, 3027, 3028, 3030, 3037, 3069, 3097, 3103, 3106, 3107, 3108, 3109, 3110, 3115, 3116, 3131, 3133, 3135, 3136, 3144, 3486, 3679, 3841
Zero-point energy: 10.513 eV
Entropy at 298.15 K (vibrations below 60 cm^-1 counted as 60): 654.9 J/(mol K)
Rotational constants (GHz): 0.529, 0.253, 0.204

CP(C)[C@@]1(CO)CC[C@](/C=N\O)([Si](C)(C)C)CN1, C12H27N2O2PSi

45
CP(C)[C@@]1(CO)CC[C@](/C=N\O)([Si](C)(C)C)CN1 C12H27N2O2PSi
C 0.6115 1.6887 -0.7753
C -1.7906 3.2929 -0.7783
H -2.2908 2.5934 -1.4430
H -1.7058 -3.0929 2.2781
C 0.0425 -0.6476 -1.3339
H 1.8618 2.6209 -2.8360
H -0.5235 1.6481 1.0628
H -0.9714 -4.8839 -0.6160
H -0.0030 0.9669 -2.5611
H -2.2332 4.2804 -0.9083
H 1.1995 1.9203 1.2790
H 0.2585 5.4478 0.0018
N -2.4983 -0.3935 1.2989
H -2.1055 -3.5483 -0.7922
P -0.0219 3.3992 -1.2332
C 0.4640 1.3492 0.7080
H -0.4682 -4.3547 2.3420
H -0.6839 -3.6481 -1.8357
H 0.4854 -0.3287 2.0522
C 0.6382 -0.1419 0.9928
H 2.5423 0.6939 -0.9167
C -0.3138 -0.9805 0.1209
C 2.0976 1.6538 -1.1775
H -1.9424 2.9707 0.2518
C -1.0478 -3.8147 -0.8211
Si -0.0647 -2.8486 0.4421
H 1.6595 -0.4486 0.7521
H -0.5895 -1.2069 -2.0266
H 2.6438 2.4265 -0.6248
O -1.7555 -0.3133 2.4971
H 2.1506 -2.9722 -0.7046
C -1.7764 -0.6739 0.2823
H -2.4415 -0.1010 3.1333
C -0.6415 -3.2928 2.1572
H -2.3761 -0.7243 -0.6210
O 2.2852 1.7958 -2.5738
H -0.1099 -2.7242 2.9200
H 1.6923 4.4430 0.1586
H 1.0819 -0.9456 -1.5273
H 2.3505 -2.7786 1.0393
H 0.2459 4.0790 1.1259
N -0.2002 0.7728 -1.5854
C 0.6029 4.4257 0.1561
C 1.7511 -3.2632 0.2677
H 1.8907 -4.3409 0.3718

Vibrational wavenumbers, cm⁻¹: 26, 38, 49, 67, 93, 108, 123, 134, 152, 155, 162, 164, 173, 182, 188, 194, 199, 216, 228, 236, 245, 265, 276, 285, 308, 314, 362, 371, 384, 407, 418, 445, 450, 489, 539, 571, 636, 661, 673, 681, 698, 701, 702, 736, 762, 769, 792, 798, 827, 844, 859, 864, 865, 874, 881, 894, 909, 929, 946, 966, 973, 988, 1026, 1034, 1088, 1100, 1112, 1162, 1176, 1202, 1238, 1253, 1280, 1287, 1290, 1296, 1316, 1321, 1328, 1352, 1355, 1366, 1374, 1384, 1390, 1429, 1455, 1456, 1461, 1462, 1465, 1468, 1471, 1476, 1477, 1480, 1488, 1497, 1505, 1506, 1525, 1697, 2975, 3004, 3026, 3026, 3030, 3031, 3036, 3036, 3042, 3063, 3092, 3094, 3106, 3107, 3112, 3112, 3115, 3118, 3120, 3124, 3125, 3127, 3149, 3150, 3498, 3758, 3840
Zero-point energy: 10.496 eV
Entropy at 298.15 K (vibrations below 60 cm^-1 counted as 60): 663.4 J/(mol K)
Rotational constants (GHz): 0.577, 0.231, 0.198

CP(C)[C@@]1(CO)CCC[C@@](C)(OC(F)(F)F)C1, C11H20F3O2P

37
CP(C)[C@@]1(CO)CCC[C@@](C)(OC(F)(F)F)C1 C11H20F3O2P
F 0.6824 -3.7080 -0.8707
P 1.7502 1.6658 -0.5861
H 2.1305 4.0380 -0.4677
C -2.1476 -0.7715 0.1954
F 0.3334 -2.5304 -2.6294
C -0.2848 -3.2277 -1.6611
H -1.2097 1.7907 -0.4142
H 0.4153 3.7077 -0.1748
H 1.6207 3.4287 1.0997
H -0.0182 2.1107 -2.2580
O 2.2447 -0.4503 1.6528
H -0.7204 -1.7448 2.1863
C -1.9684 0.4558 1.0795
H -2.4648 -0.4561 -0.8011
H 0.5304 -2.6390 1.3309
H 1.1963 -1.1754 -0.5392
H 2.8721 -0.0494 1.0412
C 1.4304 3.3672 0.0291
C 1.0385 1.8389 -2.2682
C -0.8525 -1.5579 0.0390
O -1.2110 -2.5204 -1.0172
C -0.5135 -2.3413 1.3017
C 0.4615 0.6573 0.3447
C 0.2538 -0.6314 -0.4701
H 1.1708 0.9232 -2.8402
H -0.0387 -0.3463 -1.4812
H -0.7434 2.2242 1.2208
H -2.9112 1.0024 1.1259
H -1.1444 -3.2272 1.3460
C 1.1187 0.4007 1.7138
H -2.9217 -1.4312 0.5901
C -0.8741 1.3787 0.5425
H 1.3843 1.3668 2.1603
H 0.4227 -0.0775 2.3979
F -0.8827 -4.2574 -2.2479
H 1.5922 2.6294 -2.7749
H -1.7419 0.1569 2.1044

Vibrational wavenumbers, cm⁻¹: 39, 54, 77, 87, 102, 124, 139, 183, 189, 209, 226, 229, 245, 258, 274, 283, 299, 308, 319, 345, 364, 399, 418, 431, 438, 479, 494, 526, 547, 626, 632, 682, 693, 717, 730, 759, 831, 840, 846, 859, 875, 885, 898, 923, 966, 979, 983, 1003, 1015, 1040, 1055, 1094, 1098, 1135, 1140, 1178, 1211, 1220, 1223, 1239, 1243, 1304, 1309, 1317, 1329, 1336, 1353, 1359, 1376, 1383, 1394, 1400, 1424, 1430, 1465, 1469, 1476, 1482, 1488, 1489, 1492, 1501, 1512, 1514, 1532, 2993, 3020, 3030, 3033, 3039, 3045, 3058, 3064, 3073, 3084, 3094, 3112, 3112, 3120, 3122, 3127, 3136, 3143, 3162, 3767
Zero-point energy: 8.379 eV
Entropy at 298.15 K (vibrations below 60 cm^-1 counted as 60): 569.9 J/(mol K)
Rotational constants (GHz): 0.652, 0.279, 0.258